## Geometry and vibrations of NCc1cscc1Cc1nsc(/C(=C/OC(F)(F)F)S(N)(=O)=O)n1, C11H11F3N4O3S3, computed (isolated molecules, Å, at the energy minimum)

35
NCc1cscc1Cc1nsc(/C(=C/OC(F)(F)F)S(N)(=O)=O)n1 C11H11F3N4O3S3
N 3.41 -3.60 -1.06
C 3.50 -2.19 -0.64
C 2.84 -2.01 0.69
C 3.51 -1.69 1.84
S 2.47 -1.61 3.19
C 1.11 -2.01 2.24
C 1.44 -2.20 0.92
C 0.45 -2.51 -0.17
C 0.07 -1.26 -0.91
N 0.50 -1.03 -2.13
S -0.07 0.43 -2.61
C -0.88 0.69 -1.12
C -1.66 1.86 -0.73
C -2.17 1.90 0.51
O -2.94 2.96 0.91
C -3.25 3.00 2.24
F -3.92 1.92 2.61
F -3.99 4.07 2.43
F -2.16 3.09 2.99
S -1.87 3.23 -1.84
N -3.46 3.49 -1.99
O -1.42 2.76 -3.11
O -1.32 4.38 -1.21
N -0.71 -0.33 -0.30
H 3.97 -4.17 -0.44
H 3.79 -3.71 -1.99
H 4.53 -1.81 -0.58
H 2.98 -1.60 -1.39
H 4.57 -1.50 1.95
H 0.13 -2.08 2.68
H -0.45 -2.94 0.27
H 0.89 -3.22 -0.87
H -2.01 1.10 1.22
H -3.90 3.83 -1.14
H -3.97 2.76 -2.46

Frequencies (harmonic, cm-1): 7, 17, 25, 29, 45, 47, 56, 61, 92, 121, 126, 152, 171, 199, 203, 246, 257, 265, 268, 282, 290, 322, 342, 363, 381, 401, 445, 451, 464, 473, 487, 536, 548, 559, 572, 611, 612, 621, 626, 647, 652, 693, 708, 729, 738, 767, 802, 833, 846, 856, 858, 876, 878, 893, 902, 949, 969, 996, 1041, 1049, 1087, 1135, 1158, 1174, 1184, 1208, 1210, 1231, 1236, 1244, 1264, 1310, 1324, 1326, 1351, 1359, 1421, 1432, 1444, 1451, 1482, 1497, 1517, 1524, 1591, 1598, 1654, 1680, 3002, 3069, 3077, 3135, 3216, 3237, 3240, 3501, 3542, 3592, 3665
Zero-point energy: 148.4 kcal/mol
Entropy at 298.15 K (vibrations below 60 cm^-1 counted as 60): 679.2 J/(mol K)
Rotational constants (GHz): 0.266, 0.111, 0.085